Electron affinities of radicals, calculated (isolated molecules, 298.15 K, ±0.02 eV):

radical: anion; electron affinity (eV)
[O]B(O)C1CNC2COCCC2C1: [O-]B(O)C1CNC2COCCC2C1; 2.790